Computed bond dissociation enthalpy by substituent (isolated molecules, 298.15 K, from a machine-learned potential, ±2 kJ/mol)

{"substituent": "amino", "molecule": "Nc1cccc(C(=O)NCC=O)c1", "product": "Nc1cccc(C(=O)N[CH]C=O)c1 + [H]", "bond_dissociation_enthalpy_kj_per_mol": 331.8}
{"substituent": "isopropyl", "molecule": "CC(C)c1cccc(C(=O)NCC=O)c1", "product": "CC(C)c1cccc(C(=O)N[CH]C=O)c1 + [H]", "bond_dissociation_enthalpy_kj_per_mol": 332.1}
{"substituent": "methoxy", "molecule": "COc1cccc(C(=O)NCC=O)c1", "product": "COc1cccc(C(=O)N[CH]C=O)c1 + [H]", "bond_dissociation_enthalpy_kj_per_mol": 332.6}
{"substituent": "H", "molecule": "O=CCNC(=O)c1ccccc1", "product": "O=C[CH]NC(=O)c1ccccc1 + [H]", "bond_dissociation_enthalpy_kj_per_mol": 332.8}
{"substituent": "vinyl", "molecule": "C=Cc1cccc(C(=O)NCC=O)c1", "product": "C=Cc1cccc(C(=O)N[CH]C=O)c1 + [H]", "bond_dissociation_enthalpy_kj_per_mol": 332.9}
{"substituent": "acetamido", "molecule": "CC(=O)Nc1cccc(C(=O)NCC=O)c1", "product": "CC(=O)Nc1cccc(C(=O)N[CH]C=O)c1 + [H]", "bond_dissociation_enthalpy_kj_per_mol": 333.2}
{"substituent": "bromo", "molecule": "O=CCNC(=O)c1cccc(Br)c1", "product": "O=C[CH]NC(=O)c1cccc(Br)c1 + [H]", "bond_dissociation_enthalpy_kj_per_mol": 334.6}
{"substituent": "trifluoromethyl", "molecule": "O=CCNC(=O)c1cccc(C(F)(F)F)c1", "product": "O=C[CH]NC(=O)c1cccc(C(F)(F)F)c1 + [H]", "bond_dissociation_enthalpy_kj_per_mol": 335.9}